## Conformers of CN(CC(F)(F)Cl)c1nnn([Si@](C)(CN)[C@H](S)P(C)C)n1 (computed, gas phase, atoms numbered as in the SMILES, hydrogens last, machine-learned potential, ±0.4 kJ/mol)

conformer,shape,ΔE (kJ/mol)
1,C1-N2-C3-C4 95°; N2-C3-C4-F5 -61°; C1-N2-C8-N9 -13°; N10-N11-Si12-C13 -54°; N11-Si12-C14-N15 57°,0.00
2,C1-N2-C3-C4 97°; N2-C3-C4-F5 59°; C1-N2-C8-N9 -13°; N10-N11-Si12-C13 156°; N11-Si12-C14-N15 176°,3.05
3,C1-N2-C3-C4 -64°; N2-C3-C4-F5 69°; C1-N2-C8-N9 -9°; N10-N11-Si12-C13 123°; N11-Si12-C14-N15 59°,6.38
4,C1-N2-C3-C4 -61°; N2-C3-C4-F5 70°; C1-N2-C8-N9 177°; N10-N11-Si12-C13 169°; N11-Si12-C14-N15 48°,10.55
5,C1-N2-C3-C4 -63°; N2-C3-C4-F5 68°; C1-N2-C8-N9 177°; N10-N11-Si12-C13 -9°; N11-Si12-C14-N15 49°,10.97